# Reaction thermochemistry, calculated (isolated molecules, 298.15 K, from a machine-learned potential, ±0.6 kcal/mol)

{"reaction": "NC(=O)CN=CCCCCl ⇌ C=CCC=NCC(N)=O + Cl (hydrogen chloride)", "type": "reverse of the addition of hydrogen chloride to the C=C bond", "delta_h_kcal_per_mol": 15.5, "delta_g_kcal_per_mol": 4.5}
{"reaction": "CC(Cl)CC=NCC(N)=O ⇌ C=CCC=NCC(N)=O + Cl (hydrogen chloride)", "type": "reverse of the addition of hydrogen chloride to the C=C bond", "delta_h_kcal_per_mol": 17.6, "delta_g_kcal_per_mol": 6.6}
{"reaction": "NC(=O)CN=CCCCO ⇌ C=CCC=NCC(N)=O + O (water)", "type": "reverse of the addition of water to the C=C bond", "delta_h_kcal_per_mol": 11.1, "delta_g_kcal_per_mol": -1.5}
{"reaction": "CCCC=NCC(N)=O ⇌ C=CCC=NCC(N)=O + [H][H] (hydrogen)", "type": "reverse of the hydrogenation of the C=C bond", "delta_h_kcal_per_mol": 30.8, "delta_g_kcal_per_mol": 22.1}
{"reaction": "CC(O)CC=NCC(N)=O ⇌ C=CCC=NCC(N)=O + O (water)", "type": "reverse of the addition of water to the C=C bond", "delta_h_kcal_per_mol": 15.3, "delta_g_kcal_per_mol": 3.3}
{"reaction": "NC(=O)CN=CCC(Br)CBr ⇌ C=CCC=NCC(N)=O + BrBr (bromine)", "type": "reverse of the addition of bromine to the C=C bond", "delta_h_kcal_per_mol": 30.1, "delta_g_kcal_per_mol": 17.5}
{"reaction": "C=CCCNCC(N)=O ⇌ C=CCC=NCC(N)=O + [H][H] (hydrogen)", "type": "reverse of the hydrogenation of the C=N bond", "delta_h_kcal_per_mol": 20.8, "delta_g_kcal_per_mol": 11.7}
{"reaction": "C=CCC=NCC + NC=O (formamide) ⇌ C=CCC=NCC(N)=O + C (methane)", "type": "reverse of the exchange of groups with methane", "delta_h_kcal_per_mol": -9.5, "delta_g_kcal_per_mol": -7.2}